# Calculated conformers of CC(=O)OCOc1cccc(CN)c1 (isolated molecules, atoms numbered as in the SMILES, hydrogens last, ±0.004 eV)

| conformer | shape | energy above the lowest (eV) |
| --- | --- | --- |
| 1 | C1-C2-O4-C5 -175°; C2-O4-C5-O6 84°; O4-C5-O6-C7 74°; C5-O6-C7-C8 169°; C10-C11-C12-N13 95° | 0.000 |
| 2 | C1-C2-O4-C5 -176°; C2-O4-C5-O6 83°; O4-C5-O6-C7 73°; C5-O6-C7-C8 172°; C10-C11-C12-N13 90° | 0.002 |
| 3 | C1-C2-O4-C5 -175°; C2-O4-C5-O6 83°; O4-C5-O6-C7 73°; C5-O6-C7-C8 -9°; C10-C11-C12-N13 90° | 0.002 |
| 4 | C1-C2-O4-C5 -175°; C2-O4-C5-O6 83°; O4-C5-O6-C7 75°; C5-O6-C7-C8 167°; C10-C11-C12-N13 -38° | 0.012 |
| 5 | C1-C2-O4-C5 176°; C2-O4-C5-O6 -176°; O4-C5-O6-C7 76°; C5-O6-C7-C8 170°; C10-C11-C12-N13 138° | 0.015 |